Geometry (calculated, isolated molecules, Å, at the energy minimum)

22
C7H12S3
H -0.372 -1.978 -2.241
H 2.262 -2.448 -1.865
H 1.079 -3.359 -0.915
H 1.230 0.549 -0.055
H -2.013 -0.162 -1.466
S -1.028 1.840 -0.713
C -1.468 0.090 -0.556
S 0.463 0.164 2.138
C 0.848 -0.338 0.450
H 0.743 -0.608 -2.186
S 2.119 -1.636 0.410
C -0.997 2.326 1.032
C -0.321 -0.900 -0.344
C 0.232 1.934 1.839
H -2.173 0.024 0.272
C 1.460 -2.364 -1.137
H -0.723 -1.748 0.221
H 0.154 2.371 2.836
C 0.335 -1.441 -1.608
H -1.068 3.416 1.009
H 1.137 2.326 1.374
H -1.902 1.943 1.504
SMILES: C1CS[C@H]2SCC[C@@H]2CS1

19
C6H10S3
H 0.842 -1.185 -0.366
H -0.214 2.186 1.501
H 0.375 -1.895 -2.992
S 1.371 1.615 -0.205
C -0.004 0.693 -0.929
C -0.561 -0.587 1.161
C 0.705 1.597 1.481
S -1.320 -1.583 -1.310
C -0.435 -1.190 -2.828
C -0.126 -0.682 -0.294
H -0.688 -1.589 1.571
H -0.926 1.252 -0.758
H -1.535 -0.092 1.208
H 1.444 2.113 2.092
S 0.247 0.501 -2.713
H 1.405 -0.355 2.012
C 0.458 0.187 1.998
H 0.100 0.245 3.028
H -1.136 -1.232 -3.657
SMILES: C1CS[C@H]2SCS[C@@H]2C1